# Computed reaction enthalpies from bond strengths (gas phase, 298.15 K, bond dissociation enthalpies in kcal/mol, from a machine-learned potential, ±0.5 kcal/mol)

CN(C)c1cc2ccc(O)cc2o1 + CCl -> CO + CN(C)c1cc2ccc(Cl)cc2o1: ΔH 5.3 kcal/mol
  broken: O-C in CN(C)c1cc2ccc(O)cc2o1 110.6, C-Cl in CCl 83.6
  formed: O-C in CO 91.8, C-Cl in CN(C)c1cc2ccc(Cl)cc2o1 97.1

FCSCCl + C -> CCCl + FCS: ΔH -0.2 kcal/mol
  broken: C-S in FCSCCl 71.2, C-H in C 104.7
  formed: C-C in CCCl 89.2, S-H in FCS 86.9